Computed enthalpies of isomers (gas phase, 298.15 K):

**C14H25N3O3 (±1.3 kJ/mol)**

| isomer | enthalpy above the lowest of these (kJ/mol) |
| --- | --- |
| CO/C=C/[C@]12NCCCO[C@H]1N[C@]1(O)CCNCC[C@@H]21 | 0 |
| CO/C=C/[C@]12NCCCO[C@@H]1N[C@@]1(O)CCNCC[C@H]21 | 13 |
| CO/C=C/[C@]12NCCCO[C@@H]1N[C@]1(O)CCNCC[C@H]21 | 24 |
| CO/C=C/[C@]12NCCCO[C@H]1N[C@@]1(O)CCNCC[C@@H]21 | 25 |

**C5H11FN2 (±0.8 kJ/mol)**

| isomer | enthalpy above the lowest of these (kJ/mol) |
| --- | --- |
| CN(C)C/N=C/CF | 0 |
| CN(C)C/N=C\CF | 11 |

**C5H10NO2P (±1.7 kJ/mol)**

| isomer | enthalpy above the lowest of these (kJ/mol) |
| --- | --- |
| CC(=O)C[P@H]NC(C)=O | 0 |
| CC(=O)C[P@H]CC(N)=O | 9 |
| CC(=O)N[P@H]C[C@H]1CO1 | 128 |